## Torsional profiles (computed, gas phase, the rest relaxed at each angle, atoms numbered as in the SMILES, hydrogens last, ±0.1 kcal/mol)

### Cc1ccc([C@@H](C)N)cc1

C4-C5-C6-C7 angle (degrees),torsional energy (kcal/mol)
-165,1.8
-150,1.9
-135,1.3
-120,0.6
-105,0.2
-90,0.1
-75,0.0
-60,0.0
-45,0.2
-30,0.5
-15,0.7
0,1.2
15,1.7
30,1.9
45,1.4
60,0.6
75,0.2
90,0.1
105,0.0
120,0.0
135,0.2
150,0.4
165,0.7
180,1.1

### CC#CCCC[SiH3]

C3-C4-C5-C6 angle (degrees),torsional energy (kcal/mol)
-165,0.7
-150,1.9
-135,3.2
-120,3.7
-105,3.1
-90,1.7
-75,0.4
-60,0.0
-45,0.7
-30,2.3
-15,3.8
0,4.5
15,3.8
30,2.3
45,0.7
60,0.0
75,0.4
90,1.7
105,3.1
120,3.7
135,3.2
150,1.9
165,0.7
180,0.2